Electron affinities of radicals, calculated (gas phase, 298.15 K, from a machine-learned potential, ±0.02 eV)

radical	anion	electron affinity (eV)
CC[CH]C(=O)C=CCO	CC[CH-]C(=O)C=CCO	2.378
CCCC(=O)C=CC[O]	CCCC(=O)C=CC[O-]	2.393
CC(C)CC([NH])CC1CC1	CC(C)CC([NH-])CC1CC1	1.022
[CH2]C(=O)c1nc2ccc(C=C)cc2[nH]1	C=Cc1ccc2nc(C([CH2-])=O)[nH]c2c1	2.517
C=Cc1ccc2c(c1)[N]C(C(C)=O)=N2	C=Cc1ccc2nc(C(C)=O)[n-]c2c1	3.520